Proton affinities of NC(=O)c1cnccc1CO (computed, isolated molecules, 298.15 K, ±2 kJ/mol):

ion formed: atom, proton affinity (kJ/mol)
- NC(=O)c1c[nH+]ccc1CO: N, 923
- NC(=[OH+])c1cnccc1CO: O, 905